Binding of pairs of molecules (calculated, gas phase, best geometry found, against the relaxed molecules far apart, machine-learned potential, ±0.1 kcal/mol):

pair: binding energy (kcal/mol) | closest contact
C=CC[P@@H]CCl with CF (fluoromethane): 2.4 | H···F 2.42 Å
C=CC(F)F with Nc1ccccc1 (aniline): 5.2 | F···H 2.73 Å
N#CCCS with c1ccccc1 (benzene): 5.3 | H···C 2.73 Å
CC#CC(N)=O with CCl (chloromethane): 5.9 | O···H 2.26 Å
C[C@@H](S)CN with CC(C)=O (acetone): 6.8 | H···O 2.20 Å
O=C[O-] (formate) with CC(C)C (isobutane): 7.9 | O···H 2.35 Å

19
C=CC[P@@H]CCl and CF, binding energy 2.4 kcal/mol
C -3.075 -0.220 -1.169
C -2.297 0.569 -0.429
C -0.837 0.334 -0.208
P 0.143 1.621 -1.103
C 1.858 1.014 -0.841
Cl 2.161 -0.707 -1.254
H -4.122 0.001 -1.315
H -2.680 -1.110 -1.642
H -2.720 1.458 0.025
H -0.582 0.439 0.848
H -0.547 -0.663 -0.538
H -0.024 1.105 -2.406
H 2.122 1.133 0.206
H 2.537 1.602 -1.451
C 1.619 -1.387 2.257
F 1.494 -0.003 2.251
H 2.623 -1.643 1.933
H 1.438 -1.742 3.268
H 0.888 -1.801 1.568

23
C=CC(F)F and Nc1ccccc1, binding energy 5.2 kcal/mol
C -1.679 0.511 -2.628
C -0.706 0.119 -1.811
C 0.431 -0.691 -2.315
F 1.618 -0.067 -2.056
F 0.490 -1.895 -1.674
H -2.511 1.098 -2.270
H -1.668 0.251 -3.678
H -0.694 0.365 -0.756
H 0.382 -0.885 -3.386
N 2.220 -1.138 0.979
C 1.076 -0.401 1.290
C 1.111 0.996 1.309
C -0.022 1.723 1.651
C -1.209 1.076 1.982
C -1.243 -0.315 1.973
C -0.114 -1.049 1.632
H 2.008 -2.043 0.591
H 2.852 -0.645 0.369
H 2.027 1.508 1.047
H 0.024 2.803 1.656
H -2.088 1.645 2.247
H -2.155 -0.836 2.228
H -0.151 -2.130 1.621

22
N#CCCS and c1ccccc1, binding energy 5.3 kcal/mol
N -2.343 2.145 -0.070
C -1.764 1.720 0.835
C -0.999 1.180 1.960
C 0.472 0.969 1.604
S 1.332 2.492 1.144
H -1.091 1.874 2.794
H -1.450 0.230 2.252
H 0.578 0.233 0.812
H 0.995 0.600 2.484
H 0.655 2.702 0.008
C -0.152 -0.056 -1.838
C 1.209 -0.335 -1.785
C 1.664 -1.458 -1.098
C 0.756 -2.302 -0.468
C -0.607 -2.025 -0.524
C -1.061 -0.902 -1.208
H -0.510 0.821 -2.358
H 1.916 0.323 -2.270
H 2.723 -1.672 -1.055
H 1.109 -3.175 0.064
H -1.313 -2.685 -0.039
H -2.117 -0.676 -1.246